Tautomeric equilibria (calculated, gas phase, 298.15 K, ±3 kJ/mol)

tautomer A	tautomer B	ΔH (A to B) (kJ/mol)	ΔG (A to B) (kJ/mol)	B at equilibrium (%)
CC(=O)NCCc1cccc(C(C)=O)c1	C=C(O)c1cccc(CCN=C(C)O)c1	112.0	110.4	<1
CC(=O)NCCc1cccc(C(C)=O)c1	CC(=O)c1cccc(CCN=C(C)O)c1	50.9	52.3	<1
CC(=O)NCCc1cccc(C(C)=O)c1	C=C(O)NCCc1cccc(C(C)=O)c1	105.6	107.3	<1
CC(=O)NCCc1cccc(C(C)=O)c1	C=C(O)c1cccc(CCNC(C)=O)c1	51.6	50.8	<1
CC(=O)NCCc1cccc(C(F)(F)F)c1	C=C(O)NCCc1cccc(C(F)(F)F)c1	104.4	107.8	<1
CC(=O)NCCc1cccc(C(F)(F)F)c1	CC(O)=NCCc1cccc(C(F)(F)F)c1	52.1	54.6	<1